# Calculated heats of reaction (isolated molecules, 298.15 K, ±0.9 kcal/mol)

| reaction | reaction enthalpy (kcal/mol) | ΔG (kcal/mol) |
| --- | --- | --- |
| CC(C)(C)c1cocc1-c1ccccc1 + chlorine (ClCl) = CC(C)(C)c1c(-c2ccccc2)coc1Cl + hydrogen chloride (Cl) | -24.3 | -23.7 |
| CC(C)(C)c1cocc1-c1ccccc1 + methane (C) = isobutane (CC(C)C) + Cc1cocc1-c1ccccc1 | 2.7 | 0.3 |
| CC(C)(C)c1cocc1-c1ccccc1 + methane (C) = ethane (CC) + CC(C)c1cocc1-c1ccccc1 | 4.1 | 2.6 |
| CC(C)(C)c1cocc1-c1ccccc1 + chlorine (ClCl) = CC(C)(C)c1coc(Cl)c1-c1ccccc1 + hydrogen chloride (Cl) | -27.4 | -26.9 |
| CC(C)(C)c1cocc1-c1ccccc1 + nitric acid (O[N+](=O)[O-]) = CC(C)(C)c1cocc1-c1ccc([N+](=O)[O-])cc1 + water (O) | -30.5 | -28.9 |
| CC(C)(C)c1cocc1-c1ccccc1 + chlorine (ClCl) = CC(C)(CCl)c1cocc1-c1ccccc1 + hydrogen chloride (Cl) | -29.5 | -28.6 |
| CC(C)(C)c1cocc1-c1ccccc1 + nitric acid (O[N+](=O)[O-]) = CC(C)(C)c1cocc1-c1ccccc1[N+](=O)[O-] + water (O) | -27.1 | -25.3 |